Computed electron affinities of radicals (gas phase, 298.15 K, ±0.5 kcal/mol)

radical	anion	electron affinity (kcal/mol)
C1COC(C2CC2)C[N]1	C1COC(C2CC2)C[N-]1	21.6
[C]#CN1CCOCC1	[C-]#CN1CCOCC1	48.6